# Calculated bonds broken and formed (gas phase, 298.15 K, bond dissociation enthalpies in kJ/mol, machine-learned potential, ±3 kJ/mol)

CC(=O)OCC(=O)C=Cc1ccc(C)cc1 + N -> CC(=O)OCC(N)=O + C=Cc1ccc(C)cc1: ΔH -23 kJ/mol
  broken: C-C in CC(=O)OCC(=O)C=Cc1ccc(C)cc1 410, N-H in N 449
  formed: C-N in CC(=O)OCC(N)=O 418, C-H in C=Cc1ccc(C)cc1 464